Vibrations (calculated, isolated molecules, harmonic)

**CCOc1cc(/C=C/[N+](=O)[O-])c(C)c(Cl)c1C#N, C12H11ClN2O3**

Harmonic vibrations (cm^-1): 33, 48, 53, 62, 86, 106, 111, 114, 132, 138, 148, 206, 223, 244, 255, 272, 309, 336, 339, 356, 398, 446, 486, 509, 549, 573, 600, 651, 679, 687, 730, 753, 767, 835, 862, 865, 881, 890, 958, 992, 996, 1049, 1058, 1076, 1143, 1151, 1188, 1212, 1256, 1260, 1295, 1312, 1313, 1352, 1387, 1404, 1424, 1433, 1447, 1488, 1494, 1497, 1509, 1514, 1531, 1587, 1599, 1641, 1693, 2283, 3022, 3054, 3058, 3069, 3114, 3140, 3148, 3161, 3207, 3227, 3252
Zero-point energy: 134.0 kcal/mol
Entropy at 298.15 K (vibrations below 60 cm^-1 counted as 60): 581.1 J/(mol K)
Rotational constants (GHz): 0.459, 0.232, 0.156

**CCOc1cc(/C=C\[N+](=O)[O-])c(C)c(Cl)c1C#N, C12H11ClN2O3**

Harmonic vibrations (cm^-1): 18, 27, 50, 58, 91, 103, 110, 112, 119, 139, 171, 194, 237, 256, 266, 307, 315, 334, 342, 397, 401, 444, 473, 504, 556, 584, 600, 630, 657, 683, 720, 753, 796, 823, 838, 862, 873, 884, 955, 967, 978, 1048, 1058, 1072, 1129, 1149, 1188, 1210, 1221, 1266, 1298, 1315, 1337, 1378, 1405, 1408, 1423, 1433, 1448, 1488, 1494, 1497, 1510, 1515, 1532, 1590, 1601, 1644, 1695, 2284, 3023, 3049, 3057, 3072, 3113, 3140, 3147, 3147, 3169, 3220, 3251
Zero-point energy: 133.9 kcal/mol
Entropy at 298.15 K (vibrations below 60 cm^-1 counted as 60): 577.2 J/(mol K)
Rotational constants (GHz): 0.434, 0.312, 0.195